A distorted molecule, computed positions (bohr), displacements from the relaxed shape (bohr), forces (hartree/bohr, ±0.00018) and work on the way back, half of force times distance (hartree). Atoms in the order of the SMILES, hydrogens last

# C#CC[C@H]1CC[C@@H](NC(C)=O)C1=O

atom x y z dx dy dz Fx Fy Fz work
C1 4.218 -4.835 1.779 0.000 0.000 0.000 0.0011 0.0000 -0.0002 0.0000
C2 1.984 -4.967 2.200 0.000 0.000 0.000 -0.0005 0.0001 0.0001 0.0000
C3 -0.730 -5.063 2.705 0.000 0.000 0.000 -0.0005 -0.0002 -0.0001 0.0000
C4 -2.006 -2.474 2.472 0.000 0.000 0.000 -0.0003 -0.0002 -0.0004 0.0000
C5 -0.756 -0.322 3.986 0.000 0.000 0.000 0.0004 -0.0001 0.0002 0.0000
C6 0.591 1.348 2.022 0.000 0.000 0.000 -0.0027 0.0012 0.0002 0.0000
C7 -1.174 1.212 -0.258 0.000 0.000 0.000 -0.0336 0.0236 0.0071 0.0000
N8 -0.177 1.922 -2.672 0.000 0.000 0.000 -0.0017 -0.0004 0.0025 0.0000
C9 0.105 4.398 -3.293 0.000 0.000 0.000 0.0001 0.0012 0.0005 0.0000
C10 0.914 4.926 -5.972 0.000 0.000 0.000 0.0008 -0.0004 0.0001 0.0000
O11 -0.257 6.080 -1.759 0.000 0.000 0.000 0.0001 -0.0004 -0.0006 0.0000
C12 -1.933 -1.548 -0.253 0.000 0.000 0.000 -0.0014 0.0019 0.0015 0.0000
O13 -2.249 -2.822 -2.116 0.000 0.000 0.000 0.0000 -0.0006 -0.0010 0.0000
H14 6.187 -4.744 1.401 0.000 0.000 0.000 -0.0003 0.0000 0.0001 0.0000
H15 -1.039 -5.801 4.604 0.000 0.000 0.000 0.0001 0.0000 0.0000 0.0000
H16 -1.619 -6.364 1.375 0.000 0.000 0.000 0.0001 0.0003 0.0001 0.0000
H17 -3.989 -2.715 2.991 0.000 0.000 0.000 0.0004 0.0000 -0.0001 0.0000
H18 0.554 -1.049 5.395 0.000 0.000 0.000 0.0000 0.0000 0.0000 0.0000
H19 -2.191 0.775 4.972 0.000 0.000 0.000 -0.0001 0.0002 0.0000 0.0000
H20 2.409 0.525 1.509 0.000 0.000 0.000 0.0000 -0.0002 -0.0004 0.0000
H21 0.881 3.279 2.649 0.000 0.000 0.000 0.0003 0.0001 0.0002 0.0000
H22 -3.031 2.451 0.213 -0.169 0.111 0.044 0.0389 -0.0268 -0.0098 0.0050
H23 -0.196 0.585 -4.028 0.000 0.000 0.000 -0.0005 0.0002 0.0003 0.0000
H24 -0.527 6.077 -6.874 0.000 0.000 0.000 -0.0004 0.0003 -0.0003 0.0000
H25 2.655 6.019 -5.925 0.000 0.000 0.000 -0.0003 -0.0002 0.0000 0.0000
H26 1.213 3.216 -7.074 0.000 0.000 0.000 0.0000 0.0002 0.0001 0.0000

Sum of the work: 0.0050 hartree. Energy above the relaxed shape: 0.0055 hartree